Conformers, calculated (isolated molecules, atoms numbered as in the SMILES, hydrogens last, machine-learned potential, ±0.004 eV)

O=C[C@@H](CO)c1ccc(CO)cc1:

| conformer | shape | ΔE (eV) |
| --- | --- | --- |
| 1 | O1-C2-C3-C4 0°; C2-C3-C4-O5 -62°; C3-C4-O5-H18 69°; C2-C3-C6-C7 130°; C8-C9-C10-O11 135°; hydrogen bond O5-H···O1 2.19 Å | 0.000 |
| 2 | O1-C2-C3-C4 0°; C2-C3-C4-O5 -62°; C3-C4-O5-H18 68°; C2-C3-C6-C7 133°; C8-C9-C10-O11 166°; hydrogen bond O5-H···O1 2.19 Å | 0.030 |
| 3 | O1-C2-C3-C4 -3°; C2-C3-C4-O5 61°; C3-C4-O5-H18 -69°; C2-C3-C6-C7 131°; C8-C9-C10-O11 48°; hydrogen bond O5-H···O1 2.17 Å | 0.037 |
| 4 | O1-C2-C3-C4 -2°; C2-C3-C4-O5 60°; C3-C4-O5-H18 -69°; C2-C3-C6-C7 125°; C8-C9-C10-O11 -5°; hydrogen bond O5-H···O1 2.16 Å | 0.070 |
| 5 | O1-C2-C3-C4 -4°; C2-C3-C4-O5 -174°; C3-C4-O5-H18 -59°; C2-C3-C6-C7 -51°; C8-C9-C10-O11 177° | 0.102 |

CC(=O)C/C=C(/O)Cc1ccc(N)cc1:

| conformer | shape | ΔE (eV) |
| --- | --- | --- |
| 1 | C1-C2-C4-C5 77°; C2-C4-C5-C6 82°; C5-C6-O7-H22 159°; C5-C6-C8-C9 -130°; C6-C8-C9-C10 80° | 0.000 |
| 2 | C1-C2-C4-C5 -155°; C2-C4-C5-C6 105°; C5-C6-O7-H22 -1°; C5-C6-C8-C9 -57°; C6-C8-C9-C10 144° | 0.015 |
| 3 | C1-C2-C4-C5 85°; C2-C4-C5-C6 -118°; C5-C6-O7-H22 -1°; C5-C6-C8-C9 80°; C6-C8-C9-C10 51° | 0.017 |
| 4 | C1-C2-C4-C5 70°; C2-C4-C5-C6 75°; C5-C6-O7-H22 -161°; C5-C6-C8-C9 134°; C6-C8-C9-C10 -65° | 0.041 |

CC(=O)C/C=C(\O)Cc1ccc(N)cc1:

| conformer | shape | ΔE (eV) |
| --- | --- | --- |
| 1 | C1-C2-C4-C5 95°; C2-C4-C5-C6 69°; C5-C6-O7-H22 -21°; C5-C6-C8-C9 0°; C6-C8-C9-C10 90°; hydrogen bond O7-H···O3 1.86 Å | 0.000 |
| 2 | C1-C2-C4-C5 95°; C2-C4-C5-C6 69°; C5-C6-O7-H22 -22°; C5-C6-C8-C9 2°; C6-C8-C9-C10 92°; hydrogen bond O7-H···O3 1.87 Å | 0.001 |
| 3 | C1-C2-C4-C5 94°; C2-C4-C5-C6 67°; C5-C6-O7-H22 -21°; C5-C6-C8-C9 108°; C6-C8-C9-C10 78°; hydrogen bond O7-H···O3 1.86 Å | 0.031 |

CS(=O)(=O)[C@@H]1C[C@@H]1/C=C\c1cccs1:

| conformer | shape | ΔE (eV) |
| --- | --- | --- |
| 1 | C1-S2-C5-C6 142°; C6-C7-C8-C9 -176°; C8-C9-C10-C11 -175° | 0.000 |
| 2 | C1-S2-C5-C6 140°; C6-C7-C8-C9 176°; C8-C9-C10-C11 25° | 0.044 |
| 3 | C1-S2-C5-C6 -92°; C6-C7-C8-C9 176°; C8-C9-C10-C11 39° | 0.116 |